Tautomers, calculated (gas phase, 298.15 K, from a machine-learned potential, ±0.3 kcal/mol):

tautomer A,tautomer B,ΔH (A to B) (kcal/mol),ΔG (A to B) (kcal/mol),B at equilibrium (%)
O=C(Br)CC(F)(F)F,OC(Br)=CC(F)(F)F,17.8,18.1,<1
O=C(Br)CCCO,OCCC=C(O)Br,17.2,18.0,<1
O=C(Br)CCF,OC(Br)=CCF,19.0,18.8,<1